Electron affinities of radicals (computed, isolated molecules, 298.15 K, ±2 kJ/mol)

radical: anion, electron affinity (kJ/mol)
C=C(C)C([O])(C#N)CP(C)C: C=C(C)C([O-])(C#N)CP(C)C, 304.6